Relaxed molecules: computed positions (Å); atoms in no particular order

atom x y z
C1 0.329 0.822 0.746
H2 0.244 -3.540 0.043
N3 0.299 -1.523 0.400
C4 -0.017 -0.307 -0.069
H5 -1.482 -1.088 -3.017
C6 -0.663 -2.474 -1.589
H7 0.474 2.885 3.201
H8 -0.886 0.897 -1.620
C9 -0.024 -2.571 -0.359
C10 -0.658 -0.107 -1.296
H11 0.655 3.869 1.747
C12 0.610 1.791 1.410
C13 0.963 2.944 2.230
C14 -0.986 -1.212 -2.065
H15 2.038 2.982 2.391
H16 -0.897 -3.366 -2.153

Bonds of each atom but hydrogen, with their lengths:
C1: C4 1.435, C12 1.208
N3: C4 1.341, C9 1.334
C4: C1 1.435, N3 1.341, C10 1.399
C6: C9 1.389, C14 1.387, H16 1.081
C9: H2 1.083, N3 1.334, C6 1.389
C10: C4 1.399, H8 1.079, C14 1.386
C12: C1 1.208, C13 1.458
C13: H7 1.089, H11 1.088, C12 1.458, H15 1.088
C14: H5 1.081, C6 1.387, C10 1.386

Triple bond: C1#C12
Aromatic bonds: N3:C4, N3:C9, C4:C10, C6:C9, C6:C14, C10:C14

SMILES: CC#Cc1ccccn1

Atoms in the order of the SMILES: C13, C12, C1, C4, C10, C14, C6, C9, N3

---

atom x y z
N1 0.861 2.339 -2.435
H2 2.739 -0.884 1.141
O3 -1.494 -2.769 0.607
H4 2.636 0.878 0.899
H5 -0.914 -0.171 3.001
H6 0.067 -1.934 -0.345
H7 -0.263 -0.828 -2.631
H8 1.129 0.838 -3.815
H9 1.843 -0.243 -0.231
C10 0.262 2.672 -1.291
C11 0.866 -0.021 1.658
C12 -0.030 -1.249 1.700
H13 0.596 -2.103 1.986
H14 0.433 3.683 -0.942
C15 0.650 1.095 -2.878
O16 -1.036 -1.071 2.665
O17 0.570 0.932 2.349
C18 -0.740 0.509 -1.007
H19 -2.011 -2.583 1.398
C20 2.102 -0.063 0.812
C21 -0.698 -1.625 0.369
H22 -0.980 2.143 0.376
C23 -1.546 -0.502 -0.244
H24 -2.130 -0.022 0.542
H25 -2.246 -0.992 -0.922
C26 -0.130 0.161 -2.213
C27 -0.539 1.807 -0.552

Bonds of each atom but hydrogen, with their lengths:
N1: C10 1.334, C15 1.337
O3: H19 0.963, C21 1.414
C10: N1 1.334, H14 1.083, C27 1.391
C11: C12 1.521, O17 1.214, C20 1.498
C12: C11 1.521, H13 1.097, O16 1.405, C21 1.536
C15: N1 1.337, H8 1.083, C26 1.387
O16: H5 0.968, C12 1.405
O17: C11 1.214
C18: C23 1.501, C26 1.396, C27 1.390
C20: H2 1.090, H4 1.085, H9 1.090, C11 1.498
C21: O3 1.414, H6 1.091, C12 1.536, C23 1.535
C23: C18 1.501, C21 1.535, H24 1.091, H25 1.091
C26: H7 1.082, C15 1.387, C18 1.396
C27: C10 1.391, C18 1.390, H22 1.081

Double bond: C11=O17
Aromatic bonds: N1:C10, N1:C15, C10:C27, C15:C26, C18:C26, C18:C27

C12 [C@@H]: H13, O16, C21 clockwise seen from C11
C21 [C@@H]: H6, O3, C23 clockwise seen from C12

SMILES: CC(=O)[C@@H](O)[C@@H](O)Cc1ccncc1

Atoms in the order of the SMILES: C20, C11, O17, C12, O16, C21, O3, C23, C18, C27, C10, N1, C15, C26